Enthalpies of isomers, computed (gas phase, 298.15 K)

C13H23NOS2 (±1.1 kJ/mol)

isomer	ΔH relative to the lowest isomer listed (kJ/mol)
C#CC[C@](C)(C[C@H](N)CCO)C1(SC)CSC1	0
C#CC[C@](C)(C[C@@H](N)CCO)C1(SC)CSC1	6

C13H13F (±3 kJ/mol)

isomer	ΔH relative to the lowest isomer listed (kJ/mol)
C=C/C=C(/c1ccc(F)cc1)C1CC1	103
C=C/C=C/[C@H]1C[C@H]1c1ccc(F)cc1	103
C#C[C@H]1CC[C@@H](c2ccc(F)cc2)C1	88
C=CCC=C=CCc1ccc(F)cc1	149
Cc1ccc([C@@H]2C=C[C@H](F)C=C2)cc1	0
C=CC[C@@H]1[C@H]2[C@H](c3ccc(F)cc3)[C@@H]12	201

C14H19ClN4O2 (±1.3 kJ/mol)

isomer	ΔH relative to the lowest isomer listed (kJ/mol)
CCOCc1ccnc(/C=C\[C@]2(Cl)CCN(/C=N\O)C2)n1	17
CCOCc1ccnc(/C=C/[C@]2(Cl)CCN(/C=N/O)C2)n1	0
CCOCc1ccnc(/C=C/[C@]2(Cl)CCN(/C=N\O)C2)n1	3
CCOCc1ccnc(/C=C\[C@]2(Cl)CCN(/C=N/O)C2)n1	19

C6H11NOS (±0.8 kJ/mol)

isomer	ΔH relative to the lowest isomer listed (kJ/mol)
C[S@](=O)/C=C\[C@H]1C[C@H]1N	11
C[S@](=O)/C=C/[C@H]1C[C@@H]1N	0
C[S@](=O)/C=C\[C@H]1C[C@@H]1N	11
C[S@](=O)/C=C/[C@@H]1C[C@H]1N	0

C6H12N2O3S2 (±2 kJ/mol)

isomer	ΔH relative to the lowest isomer listed (kJ/mol)
O=S(=O)(N[C@H]1CCS[C@H]1O)[C@H]1CN1	115
CC(=O)[C@H]1NC[C@H](S(N)(=O)=O)CS1	0
NS(=O)(=O)[C@H]1CCCS[C@@H]1/C=N/O	128

C18H33NO2Si (±1.3 kJ/mol)

isomer	ΔH relative to the lowest isomer listed (kJ/mol)
C[Si](C)(C)[C@]12CCCC[C@]1(C(=O)OC1CCCC1)C[C@@H](N)C2	29
C[Si](C)(C)[C@]12CCCC[C@@]1(C(=O)OC1CCCC1)C[C@H](N)C2	2
C[Si](C)(C)[C@]12CCCC[C@]1(C(=O)OC1CCCC1)C[C@H](N)C2	40
C[Si](C)(C)[C@]12CCCC[C@@]1(C(=O)OC1CCCC1)C[C@@H](N)C2	0

C11H12FN (±1 kJ/mol)

isomer	ΔH relative to the lowest isomer listed (kJ/mol)
C=C/C(Cc1ccc(F)cc1)=N\C	2
C=C/C(Cc1ccc(F)cc1)=N/C	0

C7H12N2OSi (±0.9 kJ/mol)

isomer	ΔH relative to the lowest isomer listed (kJ/mol)
C[Si](C)(C)/C=N/C(=O)CC#N	1
C[Si](C)(C)/C=N\C(=O)CC#N	0